# Enthalpies of homolysis (computed, gas phase, 298.15 K, from a machine-learned potential, ±1.9 kJ/mol)

## C1NC2CCOC2N1

bond: radicals formed | enthalpy of homolysis (kJ/mol)
C-H: [CH]1NC2CCOC2N1 + hydrogen atom, [H] | 375.6
N-H: C1[N]C2CCOC2N1 + hydrogen atom, [H] | 385.4
C-H: [CH]1CC2NCNC2O1 + hydrogen atom, [H] | 391.7
C-H: C1N[C]2CCOC2N1 + hydrogen atom, [H] | 404.8
C-H: C1N[C]2OCCC2N1 + hydrogen atom, [H] | 407.3
N-H: C1[N]C2OCCC2N1 + hydrogen atom, [H] | 408.0
C-H: [CH]1COC2NCNC12 + hydrogen atom, [H] | 415.9

## C1NC2CCSC2CO1

C-H: [CH]1CC2NCOCC2S1 + hydrogen atom, [H] | 379.0
C-H: C1NC2CCS[C]2CO1 + hydrogen atom, [H] | 384.9
C-H: [CH]1OCNC2CCSC12 + hydrogen atom, [H] | 392.2
C-H: C1N[C]2CCSC2CO1 + hydrogen atom, [H] | 398.0
C-H: [CH]1NC2CCSC2CO1 + hydrogen atom, [H] | 398.8
C-H: [CH]1CSC2COCNC12 + hydrogen atom, [H] | 410.3
N-H: C1[N]C2CCSC2CO1 + hydrogen atom, [H] | 410.5

## C1NC2CCSC2N1

C-H: [CH]1NC2CCSC2N1 + hydrogen atom, [H] | 381.5
N-H: C1[N]C2CCSC2N1 + hydrogen atom, [H] | 387.9
C-H: C1N[C]2SCCC2N1 + hydrogen atom, [H] | 389.6
C-H: [CH]1CC2NCNC2S1 + hydrogen atom, [H] | 389.9
N-H: C1[N]C2SCCC2N1 + hydrogen atom, [H] | 394.8
C-H: C1N[C]2CCSC2N1 + hydrogen atom, [H] | 397.4
C-H: [CH]1CSC2NCNC12 + hydrogen atom, [H] | 418.8

## C1NC2CNC2CS1

C-H: [CH]1SCNC2CNC12 + hydrogen atom, [H] | 374.3
C-H: [CH]1NC2CNC2CS1 + hydrogen atom, [H] | 376.9
C-H: C1NC2CN[C]2CS1 + hydrogen atom, [H] | 382.5
C-H: [CH]1NC2CSCNC12 + hydrogen atom, [H] | 389.2
N-H: C1NC2C[N]C2CS1 + hydrogen atom, [H] | 391.9
N-H: C1[N]C2CNC2CS1 + hydrogen atom, [H] | 397.2
C-H: C1N[C]2CNC2CS1 + hydrogen atom, [H] | 404.5

## C1NC2CNCC2CS1

C-H: [CH]1NCC2CSCNC12 + hydrogen atom, [H] | 376.6
C-H: [CH]1NCC2NCSCC12 + hydrogen atom, [H] | 379.1
C-H: [CH]1NC2CNCC2CS1 + hydrogen atom, [H] | 379.9
N-H: C1NC2C[N]CC2CS1 + hydrogen atom, [H] | 384.7
C-H: [CH]1SCNC2CNCC12 + hydrogen atom, [H] | 385.9
C-H: C1N[C]2CNCC2CS1 + hydrogen atom, [H] | 389.3
N-H: C1[N]C2CNCC2CS1 + hydrogen atom, [H] | 391.7
C-H: C1NC2CNC[C]2CS1 + hydrogen atom, [H] | 399.9

## C1NC2CNCC2O1

C-H: [CH]1NCC2NCOC12 + hydrogen atom, [H] | 380.1
C-H: [CH]1NCC2OCNC12 + hydrogen atom, [H] | 382.5
N-H: C1[N]C2CNCC2O1 + hydrogen atom, [H] | 386.2
N-H: C1NC2C[N]CC2O1 + hydrogen atom, [H] | 388.4
C-H: [CH]1NC2CNCC2O1 + hydrogen atom, [H] | 393.6
C-H: C1NC2CNC[C]2O1 + hydrogen atom, [H] | 406.3
C-H: C1N[C]2CNCC2O1 + hydrogen atom, [H] | 410.2

## C1NC2COC2O1

N-H: C1[N]C2COC2O1 + hydrogen atom, [H] | 399.2
C-H: [CH]1OC2OCNC12 + hydrogen atom, [H] | 403.7
C-H: [CH]1NC2COC2O1 + hydrogen atom, [H] | 403.8
C-H: C1NC2CO[C]2O1 + hydrogen atom, [H] | 433.7
C-H: C1N[C]2COC2O1 + hydrogen atom, [H] | 437.2